Conformers of O[C@@H](Br)C[C@](O)(n1cncn1)[C@]1(NCc2ccccc2)CCNC1 (calculated, isolated molecules, atoms numbered as in the SMILES, hydrogens last, from a machine-learned potential, ±0.1 kcal/mol):

conformer: shape | ΔE (kcal/mol)
1: H25-O1-C2-Br3 -78°; O1-C2-C4-C5 -61°; C2-C4-C5-O6 26°; C4-C5-O6-H29 144°; C4-C5-N7-C8 122°; hydrogen bond O1-H···O6 1.85 Å; hydrogen bond O6-H···N23 1.72 Å; hydrogen bond N13-H···N11 2.29 Å | 0.00
2: H25-O1-C2-Br3 61°; O1-C2-C4-C5 157°; C2-C4-C5-O6 19°; C4-C5-O6-H29 97°; C4-C5-N7-C8 135°; hydrogen bond O6-H···N13 1.95 Å | 4.18
3: H25-O1-C2-Br3 52°; O1-C2-C4-C5 -58°; C2-C4-C5-O6 44°; C4-C5-O6-H29 -21°; C4-C5-N7-C8 128°; hydrogen bond O6-H···O1 1.83 Å | 4.23
4: H25-O1-C2-Br3 61°; O1-C2-C4-C5 178°; C2-C4-C5-O6 -179°; C4-C5-O6-H29 165°; C4-C5-N7-C8 59°; hydrogen bond O6-H···N13 2.00 Å; hydrogen bond N13-H···N11 2.19 Å | 4.83
5: H25-O1-C2-Br3 65°; O1-C2-C4-C5 87°; C2-C4-C5-O6 172°; C4-C5-O6-H29 90°; C4-C5-N7-C8 106°; hydrogen bond O6-H···N13 2.01 Å | 5.98